# Computed conformers (gas phase, atoms numbered as in the SMILES, hydrogens last, from a machine-learned potential, ±0.004 eV)

## CSCOC(=O)OCCC(C)=O

conformer: shape | energy above the lowest (eV)
- 1: C1-S2-C3-O4 -79°; S2-C3-O4-C5 102°; C3-O4-C5-O6 1°; O4-C5-O7-C8 180°; C5-O7-C8-C9 -90° | 0.000
- 2: C1-S2-C3-O4 -68°; S2-C3-O4-C5 -177°; C3-O4-C5-O6 2°; O4-C5-O7-C8 -180°; C5-O7-C8-C9 79° | 0.039
- 3: C1-S2-C3-O4 -69°; S2-C3-O4-C5 170°; C3-O4-C5-O6 2°; O4-C5-O7-C8 177°; C5-O7-C8-C9 -175° | 0.052
- 4: C1-S2-C3-O4 -68°; S2-C3-O4-C5 -174°; C3-O4-C5-O6 2°; O4-C5-O7-C8 -177°; C5-O7-C8-C9 81° | 0.067
- 5: C1-S2-C3-O4 69°; S2-C3-O4-C5 177°; C3-O4-C5-O6 0°; O4-C5-O7-C8 177°; C5-O7-C8-C9 -175° | 0.068

## CSCOC(=O)OCCCl

- 1: C1-S2-C3-O4 -69°; S2-C3-O4-C5 -80°; C3-O4-C5-O6 -8°; O4-C5-O7-C8 -180°; C5-O7-C8-C9 77° | 0.000
- 2: C1-S2-C3-O4 -69°; S2-C3-O4-C5 -177°; C3-O4-C5-O6 1°; O4-C5-O7-C8 -178°; C5-O7-C8-C9 -81° | 0.051
- 3: C1-S2-C3-O4 -68°; S2-C3-O4-C5 -160°; C3-O4-C5-O6 1°; O4-C5-O7-C8 -179°; C5-O7-C8-C9 81° | 0.055
- 4: C1-S2-C3-O4 68°; S2-C3-O4-C5 178°; C3-O4-C5-O6 -2°; O4-C5-O7-C8 180°; C5-O7-C8-C9 76° | 0.055
- 5: C1-S2-C3-O4 -69°; S2-C3-O4-C5 -178°; C3-O4-C5-O6 1°; O4-C5-O7-C8 -179°; C5-O7-C8-C9 78° | 0.063

## CSCOC(=O)OCOC(F)(F)F

- 1: C1-S2-C3-O4 -70°; S2-C3-O4-C5 -179°; C3-O4-C5-O6 1°; O4-C5-O7-C8 176°; C5-O7-C8-O9 -82° | 0.000
- 2: C1-S2-C3-O4 89°; S2-C3-O4-C5 -92°; C3-O4-C5-O6 -1°; O4-C5-O7-C8 179°; C5-O7-C8-O9 174° | 0.051
- 3: C1-S2-C3-O4 69°; S2-C3-O4-C5 -177°; C3-O4-C5-O6 -1°; O4-C5-O7-C8 180°; C5-O7-C8-O9 -176° | 0.073
- 4: C1-S2-C3-O4 -70°; S2-C3-O4-C5 -176°; C3-O4-C5-O6 1°; O4-C5-O7-C8 -179°; C5-O7-C8-O9 -177° | 0.074
- 5: C1-S2-C3-O4 -68°; S2-C3-O4-C5 175°; C3-O4-C5-O6 4°; O4-C5-O7-C8 6°; C5-O7-C8-O9 71° | 0.099

## CSCOC(=O)OCOc1ccccc1

- 1: C1-S2-C3-O4 70°; S2-C3-O4-C5 180°; C3-O4-C5-O6 0°; O4-C5-O7-C8 174°; C5-O7-C8-O9 -80° | 0.000
- 2: C1-S2-C3-O4 -88°; S2-C3-O4-C5 89°; C3-O4-C5-O6 3°; O4-C5-O7-C8 170°; C5-O7-C8-O9 -77° | 0.027
- 3: C1-S2-C3-O4 96°; S2-C3-O4-C5 -85°; C3-O4-C5-O6 -3°; O4-C5-O7-C8 -179°; C5-O7-C8-O9 180° | 0.028
- 4: C1-S2-C3-O4 -69°; S2-C3-O4-C5 -177°; C3-O4-C5-O6 2°; O4-C5-O7-C8 180°; C5-O7-C8-O9 -171° | 0.055

## CSCOC(=O)OCc1ccc(C)cc1

- 1: C1-S2-C3-O4 72°; S2-C3-O4-C5 -99°; C3-O4-C5-O6 -6°; O4-C5-O7-C8 -172°; C5-O7-C8-C9 79° | 0.000
- 2: C1-S2-C3-O4 -69°; S2-C3-O4-C5 179°; C3-O4-C5-O6 1°; O4-C5-O7-C8 176°; C5-O7-C8-C9 -83° | 0.045
- 3: C1-S2-C3-O4 68°; S2-C3-O4-C5 180°; C3-O4-C5-O6 -2°; O4-C5-O7-C8 -175°; C5-O7-C8-C9 81° | 0.046
- 4: C1-S2-C3-O4 -68°; S2-C3-O4-C5 -177°; C3-O4-C5-O6 1°; O4-C5-O7-C8 -176°; C5-O7-C8-C9 83° | 0.048
- 5: C1-S2-C3-O4 76°; S2-C3-O4-C5 -100°; C3-O4-C5-O6 -2°; O4-C5-O7-C8 179°; C5-O7-C8-C9 176° | 0.063

## C[Si](C)(C)COC(=O)OCCC(=O)O

- 1: C1-Si2-C5-O6 56°; Si2-C5-O6-C7 -91°; C5-O6-C7-O8 -4°; O6-C7-O9-C10 -175°; C7-O9-C10-C11 77° | 0.000
- 2: C1-Si2-C5-O6 -60°; Si2-C5-O6-C7 -179°; C5-O6-C7-O8 0°; O6-C7-O9-C10 -179°; C7-O9-C10-C11 -79° | 0.010
- 3: C1-Si2-C5-O6 178°; Si2-C5-O6-C7 176°; C5-O6-C7-O8 -1°; O6-C7-O9-C10 179°; C7-O9-C10-C11 -81° | 0.018
- 4: C1-Si2-C5-O6 -63°; Si2-C5-O6-C7 -95°; C5-O6-C7-O8 -2°; O6-C7-O9-C10 178°; C7-O9-C10-C11 -177° | 0.033
- 5: C1-Si2-C5-O6 178°; Si2-C5-O6-C7 179°; C5-O6-C7-O8 -1°; O6-C7-O9-C10 180°; C7-O9-C10-C11 177° | 0.034